Tautomers, calculated (gas phase, 298.15 K, from a machine-learned potential, ±0.6 kcal/mol):

tautomer A: tautomer B; ΔH (A to B) (kcal/mol); ΔG (A to B) (kcal/mol)
CC(=O)CC(C)CCc1ccccc1: C=C(O)CC(C)CCc1ccccc1; 12.0; 11.3
CC(=O)CC(C)CCc1ccccc1: CC(O)=CC(C)CCc1ccccc1; 11.6; 10.5